Computed conformers of C[C@H](c1cnoc1)[C@]1(C(F)F)C[C@@H]1B(O)OC(=O)NC(C)(C)C (isolated molecules, atoms numbered as in the SMILES, hydrogens last, machine-learned potential, ±0.1 kcal/mol)

{"conformer": "1", "shape": "C1-C2-C3-C4 -58°; C1-C2-C8-C9 46°; C2-C8-C9-F10 -68°; C12-C13-B14-O15 159°; C13-B14-O15-H34 -179°; hydrogen bond O15-H···O18 1.84 Å", "energy_above_the_lowest_kcal_per_mol": 0.00}
{"conformer": "2", "shape": "C1-C2-C3-C4 -29°; C1-C2-C8-C9 -68°; C2-C8-C9-F10 -50°; C12-C13-B14-O15 -154°; C13-B14-O15-H34 -179°; hydrogen bond O15-H···O18 1.77 Å", "energy_above_the_lowest_kcal_per_mol": 1.62}
{"conformer": "3", "shape": "C1-C2-C3-C4 -18°; C1-C2-C8-C9 -53°; C2-C8-C9-F10 -173°; C12-C13-B14-O15 28°; C13-B14-O15-H34 178°; hydrogen bond O15-H···O18 1.83 Å", "energy_above_the_lowest_kcal_per_mol": 1.71}
{"conformer": "4", "shape": "C1-C2-C3-C4 -15°; C1-C2-C8-C9 -53°; C2-C8-C9-F10 -56°; C12-C13-B14-O15 -146°; C13-B14-O15-H34 -176°", "energy_above_the_lowest_kcal_per_mol": 7.86}